## Electron affinities of radicals (calculated, isolated molecules, 298.15 K, machine-learned potential, ±0.5 kcal/mol)

radical: anion, electron affinity (kcal/mol)
- COc1ccc([NH])o1: COc1ccc([NH-])o1, 23.2